## Bonds broken and formed (computed, gas phase, 298.15 K, bond dissociation enthalpies in kJ/mol, ±2 kJ/mol)

CCc1ccccc1F + chlorine (ClCl) → CCc1c(F)cccc1Cl + hydrogen chloride (Cl)
Broken: C-H in CCc1ccccc1F 472, Cl-Cl in chlorine (ClCl) 242
Formed: C-Cl in CCc1c(F)cccc1Cl 405, H-Cl in hydrogen chloride (Cl) 431
ΔH = 714 - 836 = -122 kJ/mol

CCc1ccccc1S + hydrogen peroxide (OO) → ethanol (CCO) + Oc1ccccc1S
Broken: C-C in CCc1ccccc1S 430, O-O in hydrogen peroxide (OO) 210
Formed: C-O in ethanol (CCO) 393, C-O in Oc1ccccc1S 478
ΔH = 640 - 871 = -231 kJ/mol

COc1ccccc1F + water (O) → COc1c(O)cccc1F + hydrogen ([H][H])
Broken: C-H in COc1ccccc1F 472, O-H in water (O) 496
Formed: C-O in COc1c(O)cccc1F 467, H-H in hydrogen ([H][H]) 435
ΔH = 968 - 902 = 66 kJ/mol